Relaxed molecules, computed positions (Å). Atoms in the order of the SMILES, hydrogens last

20
C9H8ClFS
F -0.648 2.678 0.902
C 0.177 3.046 -0.154
C 0.357 1.881 -1.104
C 1.131 0.735 -0.488
S 2.748 0.878 -0.309
C 0.390 -0.465 -0.060
C -0.975 -0.401 0.244
C -1.664 -1.526 0.675
C -0.989 -2.734 0.780
Cl -1.844 -4.144 1.297
C 0.364 -2.830 0.472
C 1.045 -1.697 0.065
H -0.297 3.885 -0.661
H 1.134 3.353 0.263
H 0.934 2.250 -1.951
H -0.616 1.557 -1.473
H -1.501 0.540 0.187
H -2.712 -1.470 0.928
H 0.868 -3.781 0.554
H 2.098 -1.754 -0.172

Bonds of each atom but hydrogen, with their lengths:
F1: C2 1.390
C2: F1 1.390, C3 1.514, H13 1.089, H14 1.088
C3: C2 1.514, C4 1.514, H15 1.089, H16 1.090
C4: C3 1.514, S5 1.633, C6 1.474
S5: C4 1.633
C6: C4 1.474, C7 1.400, C12 1.401
C7: C6 1.400, C8 1.388, H17 1.080
C8: C7 1.388, C9 1.388, H18 1.080
C9: C8 1.388, Cl10 1.728, C11 1.391
Cl10: C9 1.728
C11: C9 1.391, C12 1.383, H19 1.079
C12: C6 1.401, C11 1.383, H20 1.081

Double bond: C4=S5
Aromatic bonds: C6:C7, C6:C12, C7:C8, C8:C9, C9:C11, C11:C12

SMILES: FCCC(=S)c1ccc(Cl)cc1

29
C12H12O5
C -2.652 4.069 0.783
O -1.411 4.029 0.103
C -0.948 2.808 -0.266
C -1.614 1.607 -0.021
C -1.042 0.410 -0.439
C 0.176 0.390 -1.109
C 0.785 -0.924 -1.545
O -0.120 -1.720 -2.290
C 1.235 -1.700 -0.349
C 0.753 -2.910 -0.028
C 1.151 -3.685 1.139
O 0.658 -4.775 1.386
C 2.223 -3.195 2.144
O 2.819 -2.157 2.075
O 2.411 -4.082 3.115
C 0.828 1.599 -1.351
C 0.277 2.800 -0.933
H -2.605 3.514 1.720
H -2.844 5.116 0.990
H -3.455 3.668 0.161
H -2.561 1.591 0.495
H -1.555 -0.522 -0.242
H 1.677 -0.700 -2.142
H -0.528 -1.153 -2.948
H 1.978 -1.222 0.275
H 0.013 -3.387 -0.653
H 1.804 -4.817 2.921
H 1.776 1.603 -1.872
H 0.774 3.741 -1.117

Bonds of each atom but hydrogen, with their lengths:
C1: O2 1.416, H18 1.090, H19 1.084, H20 1.092
O2: C1 1.416, C3 1.357
C3: O2 1.357, C4 1.395, C17 1.395
C4: C3 1.395, C5 1.391, H21 1.079
C5: C4 1.391, C6 1.390, H22 1.082
C6: C5 1.390, C7 1.512, C16 1.395
C7: C6 1.512, O8 1.417, C9 1.495, H23 1.096
O8: C7 1.417, H24 0.960
C9: C7 1.495, C10 1.341, H25 1.082
C10: C9 1.341, C11 1.456, H26 1.080
C11: C10 1.456, O12 1.222, C13 1.549
O12: C11 1.222
C13: C11 1.549, O14 1.199, O15 1.329
O14: C13 1.199
O15: C13 1.329, H27 0.973
C16: C6 1.395, C17 1.386, H28 1.082
C17: C3 1.395, C16 1.386, H29 1.080

Double bonds: C9=C10, C11=O12, C13=O14
Aromatic bonds: C3:C4, C3:C17, C4:C5, C5:C6, C6:C16, C16:C17

SMILES: COc1ccc([C@H](O)/C=C/C(=O)C(=O)O)cc1

19
C5H10N2O2
C -3.699 -0.970 0.782
O -2.343 -1.079 1.230
C -1.437 -0.572 0.383
O -1.710 -0.062 -0.674
C -0.062 -0.744 0.959
N 1.027 -0.335 0.457
C 1.070 0.392 -0.809
C 2.512 0.736 -1.119
N 3.027 1.621 -0.080
H -4.302 -1.405 1.570
H -3.960 0.073 0.626
H -3.831 -1.514 -0.150
H -0.029 -1.274 1.905
H 0.633 -0.212 -1.605
H 0.480 1.305 -0.731
H 3.079 -0.197 -1.222
H 2.551 1.258 -2.075
H 2.993 1.132 0.806
H 3.998 1.845 -0.254

Bonds of each atom but hydrogen, with their lengths:
C1: O2 1.432, H10 1.083, H11 1.086, H12 1.087
O2: C1 1.432, C3 1.340
C3: O2 1.340, O4 1.205, C5 1.501
O4: C3 1.205
C5: C3 1.501, N6 1.267, H13 1.085
N6: C5 1.267, C7 1.461
C7: N6 1.461, C8 1.515, H14 1.091, H15 1.090
C8: C7 1.515, N9 1.459, H16 1.097, H17 1.090
N9: C8 1.459, H18 1.013, H19 1.012

Double bonds: C3=O4, C5=N6

SMILES: COC(=O)/C=N\CCN

28
C11H16O
C -3.018 1.635 1.931
O -1.911 1.606 2.811
C -0.732 1.035 2.236
C -0.243 1.842 1.072
C 0.026 1.323 -0.127
C -0.099 -0.134 -0.452
C 1.248 -0.707 -0.882
C 1.296 -2.130 -1.484
C 2.388 -1.628 -2.454
C 1.899 -0.187 -2.185
C -0.667 -0.923 0.686
C -0.935 -0.408 1.887
H -3.837 2.084 2.484
H -2.810 2.235 1.042
H -3.306 0.630 1.613
H -0.008 1.108 3.051
H -0.120 2.904 1.249
H 0.383 1.968 -0.922
H -0.769 -0.240 -1.316
H 1.954 -0.626 -0.053
H 1.536 -2.959 -0.823
H 0.369 -2.350 -2.016
H 3.382 -1.787 -2.041
H 2.365 -1.990 -3.479
H 2.641 0.604 -2.108
H 1.133 0.108 -2.904
H -0.835 -1.979 0.508
H -1.333 -1.035 2.676

Bonds of each atom but hydrogen, with their lengths:
C1: O2 1.414, H13 1.085, H14 1.093, H15 1.093
O2: C1 1.414, C3 1.431
C3: O2 1.431, C4 1.498, C12 1.498, H16 1.093
C4: C3 1.498, C5 1.334, H17 1.084
C5: C4 1.334, C6 1.498, H18 1.084
C6: C5 1.498, C7 1.526, C11 1.497, H19 1.098
C7: C6 1.526, C8 1.546, C10 1.547, H20 1.092
C8: C7 1.546, C9 1.544, H21 1.087, H22 1.091
C9: C8 1.544, C10 1.545, H23 1.088, H24 1.087
C10: C7 1.547, C9 1.545, H25 1.087, H26 1.091
C11: C6 1.497, C12 1.334, H27 1.084
C12: C3 1.498, C11 1.334, H28 1.084

Double bonds: C4=C5, C11=C12

SMILES: CO[C@@H]1C=C[C@@H](C2CCC2)C=C1